Acidities (calculated, isolated molecules, 298.15 K, machine-learned potential, ±0.6 kcal/mol)

CN(C)C1CCN(S)C(=O)C1

ion formed	atom	deprotonation enthalpy (kcal/mol)
CN(C)C1CCN([S-])C(=O)C1	S	342.3

CN(C)C1CCN([N+](=O)[O-])C(=O)C1

ion formed	atom	deprotonation enthalpy (kcal/mol)
CN(C)C1[CH-]C(=O)N([N+](=O)[O-])CC1	C	352.7

CN(C)C1CCN(c2ccccc2)C(=O)C1

ion formed	atom	deprotonation enthalpy (kcal/mol)
CN(C)C1[CH-]C(=O)N(c2ccccc2)CC1	C	363.0

CN(C)C1CCNC(=O)C1

ion formed	atom	deprotonation enthalpy (kcal/mol)
CN(C)C1CC[N-]C(=O)C1	N	363.9
CN(C)C1[CH-]C(=O)NCC1	C	370.9

CN(C)N1CCC(C(=O)O)CC1=O

ion formed	atom	deprotonation enthalpy (kcal/mol)
CN(C)N1CCC(C(=O)[O-])CC1=O	O	335.3
CN(C)N1CC[C-](C(=O)O)CC1=O	C	359.3
CN(C)N1CCC(C(=O)O)[CH-]C1=O	C	366.2

CN(C)N1CCC(C(C)(C)C)CC1=O

ion formed	atom	deprotonation enthalpy (kcal/mol)
CN(C)N1CCC(C(C)(C)C)[CH-]C1=O	C	370.5